Distorted molecules: computed positions (Å) and forces (eV/Å, ±0.009); atoms in the order of the SMILES, hydrogens last

## FC(F)[C@@H]1N[C@@H]1c1ccco1

Energy above the relaxed shape: 0.342 eV

18
positions, forces
F 1.269 1.943 1.468 -0.012 0.006 -0.006
C 1.251 1.808 0.112 0.015 -0.017 0.012
F 2.046 2.789 -0.386 0.001 0.018 -0.005
C 1.809 0.479 -0.274 0.089 -0.066 0.001
N 1.339 -0.008 -1.569 -0.096 0.005 0.059
C 0.969 -0.738 -0.342 0.443 0.450 0.300
C -0.454 -0.749 0.027 1.417 0.371 0.035
C -1.175 -0.168 1.020 0.181 -0.001 -0.063
C -2.522 -0.625 0.857 0.490 -0.401 -0.683
C -2.509 -1.451 -0.216 1.613 -0.404 -1.022
O -1.133 -1.553 -0.787 -4.284 0.148 1.568
H 0.237 1.966 -0.247 -0.001 0.003 0.002
H 2.849 0.352 -0.006 0.026 0.025 -0.006
H 2.083 -0.492 -2.055 0.004 -0.021 -0.005
H 1.495 -1.668 -0.163 -0.039 -0.002 0.007
H -0.791 0.497 1.773 0.025 -0.015 -0.027
H -3.378 -0.370 1.456 -0.034 -0.045 -0.042
H -3.268 -2.019 -0.719 0.163 -0.052 -0.124

Bond to hydrogen, length, relaxed length, force on H away from its neighbour:
C2–H12 1.087 1.087 0.001
C4–H13 1.081 1.081 0.021
N5–H14 1.012 1.012 0.015
C6–H15 1.083 1.083 -0.016
C8–H16 1.075 1.075 -0.019
C9–H17 1.075 1.075 -0.007
C10–H18 1.073 1.073 -0.030

## CN(C)c1cccnc1Cl

Energy above the relaxed shape: 4.579 eV

19
positions, forces
C -0.013 2.107 0.799 -5.297 2.930 -3.045
N -0.058 1.205 -0.422 -1.632 1.173 1.405
C -1.518 1.268 -1.055 10.899 1.039 -8.231
C 0.258 -0.035 -0.029 2.214 -7.730 -0.401
C -0.555 -1.230 -0.277 -0.719 1.612 2.668
C -0.152 -2.535 0.168 -1.144 2.116 -1.236
C 1.154 -2.555 0.511 -1.653 -12.150 1.134
N 2.064 -1.724 0.524 4.219 2.076 0.778
C 1.671 -0.565 0.329 -3.221 7.446 -1.991
Cl 2.788 0.746 0.280 1.050 0.218 0.218
H -1.002 1.988 1.433 1.897 -0.206 -0.930
H 0.826 1.988 1.387 1.728 0.025 0.834
H -0.223 3.210 0.290 1.220 -2.425 1.733
H -2.115 0.971 -0.416 -6.372 -2.387 5.636
H -1.320 0.588 -2.081 -1.227 1.638 2.942
H -1.321 2.274 -1.362 -1.776 0.799 -0.159
H -1.627 -1.024 -0.246 0.114 -0.300 -1.017
H -0.830 -3.424 0.145 0.934 1.077 0.093
H 1.583 -3.731 0.743 -1.234 3.047 -0.433

Bond to hydrogen, length, relaxed length, force on H away from its neighbour:
C1–H11 1.181 1.098 -2.067
C1–H12 1.031 1.084 1.878
C1–H13 1.233 1.089 -3.093
C3–H14 0.924 1.098 8.786
C3–H15 1.247 1.087 -3.509
C3–H16 1.070 1.087 0.470
C5–H17 1.092 1.079 -0.197
C6–H18 1.118 1.081 -1.424
C7–H19 1.273 1.081 -3.309

## CC(C)[C@@H]1N[C@@H]1CN

Energy above the relaxed shape: 1.722 eV

22
positions, forces
C 0.359 2.587 -0.023 1.638 -3.773 -2.597
C 0.695 1.003 -0.058 -0.670 1.830 0.004
C 2.008 0.613 -0.815 -0.198 4.221 1.824
C -0.479 0.359 -0.723 -1.744 -2.977 2.443
N -1.677 0.021 0.229 -0.611 1.303 -1.466
C -0.956 -1.131 -0.266 2.287 4.122 -0.050
C -0.166 -1.912 0.759 -3.541 0.365 -1.246
N -1.119 -2.709 1.499 -2.414 -3.008 0.072
H 1.150 3.066 0.405 2.180 1.506 1.106
H 0.288 2.852 -1.061 -0.325 0.654 -0.409
H -0.485 2.759 0.518 -2.491 0.361 1.236
H 0.707 0.769 1.004 0.202 -0.617 -0.110
H 2.138 -0.425 -0.709 0.605 -1.138 -0.173
H 2.859 1.290 -0.298 -1.535 -1.906 -1.409
H 1.835 0.976 -1.843 0.581 -0.525 0.231
H -0.732 0.665 -1.731 -0.056 -0.084 0.018
H -2.603 0.201 -0.267 1.733 -0.527 0.732
H -1.342 -1.584 -1.109 -0.873 -1.597 -1.259
H 0.508 -2.484 0.211 1.237 -1.447 -0.481
H 0.341 -1.297 1.426 0.825 1.151 1.009
H -1.633 -3.481 0.894 1.660 2.247 1.428
H -1.915 -2.201 1.960 1.512 -0.165 -0.901

Bond to hydrogen, length, relaxed length, force on H away from its neighbour:
C1–H9 1.019 1.090 2.865
C1–H10 1.074 1.092 0.578
C1–H11 1.017 1.089 2.785
C2–H12 1.088 1.091 0.028
C3–H13 1.051 1.091 1.181
C3–H14 1.204 1.090 -2.762
C3–H15 1.104 1.092 -0.479
C4–H16 1.083 1.086 -0.027
N5–H17 1.066 1.012 -1.935
C6–H18 1.032 1.087 2.056
C7–H19 1.040 1.091 1.851
C7–H20 1.039 1.087 1.731
N8–H21 1.107 1.012 -3.117
N8–H22 1.051 1.013 -1.620

## CO[C@@H](O)/C=C\C(=O)N(C)C

Energy above the relaxed shape: 0.473 eV

24
positions, forces
C -1.962 -1.783 1.414 0.110 0.438 -2.837
O -1.199 -1.230 0.293 0.324 -1.212 1.270
C -1.994 -0.675 -0.693 -1.546 -0.484 0.804
O -2.751 0.391 -0.176 -0.097 -0.198 -0.619
C -1.097 -0.338 -1.822 1.325 1.859 0.848
C -0.017 0.466 -1.662 -0.143 -0.666 -1.323
C 0.366 1.057 -0.359 -0.572 1.812 1.348
O -0.432 1.808 0.282 1.323 -1.539 -1.222
N 1.658 0.907 0.048 -0.863 0.233 0.596
C 2.048 1.513 1.315 0.611 -0.500 0.295
C 2.522 -0.130 -0.444 -0.345 0.935 0.203
H -2.420 -0.991 1.903 -1.255 1.313 0.791
H -2.672 -2.530 1.057 -0.048 0.082 0.006
H -1.285 -2.198 2.071 1.608 -1.091 1.121
H -2.772 -1.395 -0.990 0.254 -0.018 -0.182
H -2.114 1.092 -0.010 0.314 0.540 0.211
H -1.372 -0.646 -2.784 -0.274 -0.472 -1.191
H 0.618 0.729 -2.555 -0.728 -0.310 1.095
H 3.104 1.827 1.233 -0.454 -0.170 0.125
H 1.934 0.821 2.180 0.164 0.177 -0.685
H 1.428 2.358 1.533 -0.266 0.428 -0.151
H 2.128 -0.533 -1.320 -0.738 -0.749 -1.361
H 3.463 0.277 -0.691 1.219 0.528 -0.144
H 2.653 -0.905 0.257 0.078 -0.936 0.996

Bond to hydrogen, length, relaxed length, force on H away from its neighbour:
C1–H12 1.037 1.089 1.929
C1–H13 1.091 1.095 -0.027
C1–H14 1.031 1.085 2.210
C3–H15 1.101 1.093 -0.119
O4–H16 0.962 0.973 0.638
C5–H17 1.047 1.081 1.305
C6–H18 1.127 1.083 -1.350
C10–H19 1.105 1.089 -0.492
C10–H20 1.114 1.091 -0.659
C10–H21 1.070 1.084 0.461
C11–H22 1.042 1.084 1.713
C11–H23 1.055 1.089 1.325
C11–H24 1.053 1.091 1.361

## CC(=O)NC=C=CCOC(C)=O

Energy above the relaxed shape: 1.093 eV

23
positions, forces
C -0.421 2.141 -4.203 1.322 -2.162 1.056
C -1.055 0.872 -3.536 -3.171 1.025 -2.343
O -1.934 0.209 -4.157 2.557 1.129 1.497
N -0.822 0.745 -2.213 -0.020 -0.243 -0.362
C -1.493 -0.271 -1.506 0.839 -0.190 0.463
C -1.220 -0.584 -0.266 0.156 0.095 2.226
C -0.978 -0.832 1.032 1.710 -0.513 -2.754
C 0.174 -1.748 1.422 0.225 0.865 -0.002
O 1.308 -1.057 2.161 -1.979 -1.038 -0.981
C 1.018 -0.794 3.443 -4.558 -1.762 0.321
C 2.139 -0.133 4.047 -2.793 2.949 3.335
O -0.104 -1.067 3.972 3.690 0.926 -1.615
H 0.309 1.705 -4.882 0.070 0.215 -0.364
H -1.148 2.669 -4.784 -0.368 0.364 0.094
H 0.187 2.724 -3.480 -0.779 0.013 -0.469
H -0.121 1.370 -1.842 -0.319 -0.488 0.501
H -2.162 -0.873 -2.092 -0.113 0.091 -0.340
H -1.530 -0.452 1.827 -1.016 0.802 1.042
H -0.242 -2.521 2.026 0.109 -0.463 0.822
H 0.615 -2.207 0.551 0.380 0.226 -0.142
H 2.236 0.830 3.583 0.103 0.553 -0.154
H 2.997 -0.611 3.946 3.816 -2.355 -0.709
H 1.945 0.010 5.144 0.138 -0.036 -1.121

Bond to hydrogen, length, relaxed length, force on H away from its neighbour:
C1–H13 1.088 1.089 0.188
C1–H14 1.070 1.087 0.379
C1–H15 1.110 1.088 -0.725
N4–H16 1.010 1.003 -0.339
C5–H17 1.074 1.080 0.205
C7–H18 1.040 1.083 1.629
C8–H19 1.066 1.088 0.759
C8–H20 1.079 1.084 0.174
C11–H21 1.073 1.088 0.572
C11–H22 0.987 1.087 4.529
C11–H23 1.123 1.084 -1.123

## [SiH3]C/N=C\C1CCC1

Energy above the relaxed shape: 0.958 eV

21
positions, forces
Si -0.493 -2.907 0.681 -2.095 0.120 1.694
C -1.320 -1.249 1.117 -1.496 0.333 -0.042
N -0.414 -0.466 1.940 -1.007 -2.517 1.026
C 0.185 0.487 1.443 0.285 2.818 -2.976
C -0.052 1.051 0.021 1.599 0.216 0.263
C 0.677 0.301 -1.138 -3.268 1.961 -1.992
C 0.932 1.735 -1.864 -4.643 -2.301 3.571
C 0.801 2.306 -0.452 -1.405 -1.397 0.085
H 0.663 -2.693 -0.026 1.929 0.365 -1.381
H -1.482 -3.693 -0.071 0.035 -0.145 -0.129
H -0.123 -3.602 1.937 -0.126 0.009 -0.125
H -2.204 -1.466 1.782 0.720 -0.058 -0.707
H -1.759 -0.717 0.195 0.778 -0.721 1.139
H 0.900 1.040 2.006 0.574 0.262 0.733
H -1.131 1.189 -0.157 0.511 -0.050 -0.153
H 0.028 -0.394 -1.675 0.340 -0.163 -0.056
H 1.566 -0.132 -0.873 2.105 -1.060 0.834
H 0.073 2.015 -2.466 0.088 -0.087 -0.166
H 1.785 1.797 -2.336 4.353 0.642 -2.501
H 0.310 3.220 -0.342 -0.491 1.643 0.185
H 1.725 2.290 0.050 1.212 0.130 0.699

Bond to hydrogen, length, relaxed length, force on H away from its neighbour:
Si1–H9 1.372 1.476 2.394
Si1–H10 1.470 1.478 0.120
Si1–H11 1.482 1.472 -0.142
C2–H12 1.127 1.092 -0.971
C2–H13 1.151 1.096 -1.542
C4–H14 1.065 1.090 0.909
C5–H15 1.102 1.092 -0.482
C6–H16 1.092 1.088 -0.071
C6–H17 1.024 1.089 2.492
C7–H18 1.086 1.089 0.000
C7–H19 0.977 1.087 5.050
C8–H20 1.043 1.087 1.690
C8–H21 1.052 1.091 1.397

## C/N=C(/Cc1ccncc1)c1ccco1

Energy above the relaxed shape: 2.509 eV

27
positions, forces
C -0.184 -3.328 -0.382 -0.003 -0.010 -0.019
N 0.822 -2.289 -0.279 0.002 0.002 0.012
C 0.565 -1.204 0.345 -0.015 -0.006 -0.002
C 1.657 -0.160 0.401 0.023 0.025 0.021
C 1.336 1.021 -0.482 -0.070 -1.489 -1.592
C 1.232 2.311 0.022 -0.539 2.209 -1.226
C 0.931 3.357 -0.845 -0.352 -0.119 -2.127
N 0.666 3.155 -2.547 0.493 6.704 8.511
C 0.827 1.956 -2.630 -0.102 -5.090 -4.906
C 1.125 0.849 -1.848 0.512 -0.691 2.395
C -0.702 -0.835 0.983 -0.023 -0.017 -0.016
C -1.998 -1.271 0.922 0.029 -0.003 0.002
C -2.761 -0.410 1.765 -0.007 -0.007 -0.007
C -1.882 0.483 2.281 -0.005 0.023 0.008
O -0.633 0.249 1.820 0.010 0.002 -0.009
H -0.942 -3.053 -1.120 0.007 -0.005 0.004
H -0.686 -3.523 0.568 0.005 0.006 0.004
H 0.296 -4.241 -0.722 -0.002 0.011 0.003
H 1.802 0.183 1.425 0.007 -0.012 0.003
H 2.569 -0.647 0.060 -0.016 0.015 0.010
H 1.377 2.504 1.076 -0.017 0.115 0.006
H 0.848 4.368 -0.468 -0.058 -0.008 -0.331
H 0.660 1.842 -3.694 0.145 -1.815 -0.706
H 1.190 -0.135 -2.294 -0.032 0.148 -0.046
H -2.374 -2.087 0.336 -0.002 0.011 0.006
H -3.818 -0.453 1.957 0.008 0.001 -0.001
H -1.986 1.309 2.959 0.002 0.000 0.004

Bond to hydrogen, length, relaxed length, force on H away from its neighbour:
C1–H16 1.093 1.093 -0.009
C1–H17 1.092 1.092 0.000
C1–H18 1.086 1.086 -0.011
C4–H19 1.090 1.090 0.000
C4–H20 1.089 1.089 -0.023
C6–H21 1.081 1.081 0.024
C7–H22 1.082 1.082 -0.118
C9–H23 1.083 1.083 0.862
C10–H24 1.082 1.082 -0.118
C12–H25 1.073 1.073 -0.011
C13–H26 1.075 1.075 -0.008
C14–H27 1.074 1.074 0.002

## CN(C)[C@@H](CBr)C(=O)O

Energy above the relaxed shape: 4.553 eV

19
positions, forces
C -0.803 0.536 -1.902 -2.361 -9.697 6.732
N -0.401 0.554 -0.472 7.030 4.322 -0.205
C 1.105 1.056 -0.591 -0.079 -3.362 3.312
C -0.338 -0.478 0.529 -7.760 0.201 -0.518
C 0.585 -1.532 0.789 5.825 6.610 -10.948
Br 0.843 -2.593 -0.915 -0.210 0.177 0.847
C -0.815 0.128 1.883 2.276 3.749 0.220
O -0.669 -0.406 2.904 -0.242 -3.480 2.897
O -1.018 1.496 1.967 -0.030 -1.848 -4.106
H -0.296 -0.312 -2.301 0.415 -0.552 -1.006
H -1.783 0.147 -1.613 -0.897 0.401 -1.904
H -0.735 1.271 -2.484 0.514 6.653 -3.491
H 1.540 1.197 0.413 -0.659 0.326 0.122
H 1.860 0.293 -0.928 -1.261 0.398 -0.718
H 1.199 1.951 -1.051 -0.059 2.534 -1.854
H -1.344 -0.992 0.322 0.911 -0.081 0.072
H 1.593 -1.168 0.936 0.286 0.248 -0.021
H 0.441 -2.085 1.458 -3.122 -8.237 9.618
H -0.879 1.551 0.950 -0.580 1.637 0.950

Bond to hydrogen, length, relaxed length, force on H away from its neighbour:
C1–H10 1.066 1.092 1.013
C1–H11 1.093 1.089 0.158
C1–H12 0.940 1.089 7.401
C3–H13 1.103 1.090 -0.107
C3–H14 1.125 1.095 -0.901
C3–H15 1.011 1.089 3.082
C4–H16 1.149 1.092 -0.775
C5–H17 1.082 1.084 0.347
C5–H18 0.880 1.083 13.001
O9–H19 1.028 0.983 -0.931